## Conformers of CC(=O)CCC(=O)CS (calculated, gas phase, atoms numbered as in the SMILES, hydrogens last, from a machine-learned potential, ±0.1 kcal/mol)

| conformer | shape | energy above the lowest (kcal/mol) |
| --- | --- | --- |
| 1 | C1-C2-C4-C5 179°; C2-C4-C5-C6 -64°; C4-C5-C6-O7 -42°; C5-C6-C8-S9 63°; C6-C8-S9-H19 64° | 0.00 |
| 2 | C1-C2-C4-C5 176°; C2-C4-C5-C6 -63°; C4-C5-C6-O7 -41°; C5-C6-C8-S9 65°; C6-C8-S9-H19 64° | 0.03 |
| 3 | C1-C2-C4-C5 155°; C2-C4-C5-C6 -67°; C4-C5-C6-O7 0°; C5-C6-C8-S9 85°; C6-C8-S9-H19 62° | 0.29 |
| 4 | C1-C2-C4-C5 -168°; C2-C4-C5-C6 62°; C4-C5-C6-O7 21°; C5-C6-C8-S9 62°; C6-C8-S9-H19 41° | 0.40 |
| 5 | C1-C2-C4-C5 178°; C2-C4-C5-C6 -64°; C4-C5-C6-O7 -36°; C5-C6-C8-S9 61°; C6-C8-S9-H19 -79° | 1.05 |